Computed conformers of CS[C@@H](CC=O)Cc1ccc(Cl)cc1 (gas phase, atoms numbered as in the SMILES, hydrogens last, ±0.4 kJ/mol)

conformer	shape	relative energy (kJ/mol)
1	C1-S2-C3-C4 145°; S2-C3-C4-C5 -164°; C3-C4-C5-O6 5°; S2-C3-C7-C8 64°; C3-C7-C8-C9 76°	0.00
2	C1-S2-C3-C4 137°; S2-C3-C4-C5 -75°; C3-C4-C5-O6 -14°; S2-C3-C7-C8 63°; C3-C7-C8-C9 80°	2.20
3	C1-S2-C3-C4 78°; S2-C3-C4-C5 -166°; C3-C4-C5-O6 3°; S2-C3-C7-C8 77°; C3-C7-C8-C9 76°	2.79
4	C1-S2-C3-C4 -51°; S2-C3-C4-C5 -49°; C3-C4-C5-O6 130°; S2-C3-C7-C8 172°; C3-C7-C8-C9 -76°	3.32
5	C1-S2-C3-C4 73°; S2-C3-C4-C5 -171°; C3-C4-C5-O6 4°; S2-C3-C7-C8 -74°; C3-C7-C8-C9 81°	3.41